Isomers of C20H28N2OS, calculated (gas phase, 298.15 K, from a machine-learned potential, ±0.015 eV)

isomer,ΔH relative to the lowest isomer listed (eV)
C(=N\[C@@H]1CC[C@@H]2SCC[C@@H]21)/c1ncccc1COC1CCCCC1,0.000
C(=N\[C@@H]1CC[C@@H]2SCC[C@H]21)/c1ncccc1COC1CCCCC1,0.323
C(=N/[C@@H]1CC[C@@H]2SCC[C@@H]21)/c1ncccc1COC1CCCCC1,0.328
C(=N/[C@@H]1CC[C@@H]2SCC[C@H]21)/c1ncccc1COC1CCCCC1,0.601